Bond dissociation enthalpies of CBC=O (computed, gas phase, 298.15 K, some bonds left out, from a machine-learned potential, ±0.016 eV)

bond: radicals formed | bond dissociation enthalpy (eV)
- C-H: CB[C]=O + hydrogen atom, [H] | 2.494
- C-B: [BH]C + formyl radical, [CH]=O | 3.772
- C-H: [CH2]BC=O + hydrogen atom, [H] | 4.092